**Conformers (calculated, isolated molecules, atoms numbered as in the SMILES, hydrogens last, ±0.004 eV)**

COC(=O)[C@H]1C[C@H]2NCO[C@@]2(C(C)(C)C)N1:

conformer: shape | energy above the lowest (eV)
1: C1-O2-C3-O4 1°; O2-C3-C5-C6 84°; O10-C11-C12-C13 58° | 0.000
2: C1-O2-C3-O4 1°; O2-C3-C5-C6 76°; O10-C11-C12-C13 -55° | 0.033
3: C1-O2-C3-O4 0°; O2-C3-C5-C6 -85°; O10-C11-C12-C13 176° | 0.065
4: C1-O2-C3-O4 -4°; O2-C3-C5-C6 157°; O10-C11-C12-C13 -174°; hydrogen bond N8-H···O4 2.09 Å | 0.120

COC(=O)[C@H]1C[C@@H]2NCO[C@]2(C(C)(C)C)N1:

1: C1-O2-C3-O4 -2°; O2-C3-C5-C6 -175°; O10-C11-C12-C13 -66° | 0.000
2: C1-O2-C3-O4 1°; O2-C3-C5-C6 82°; O10-C11-C12-C13 173° | 0.042
3: C1-O2-C3-O4 -3°; O2-C3-C5-C6 170°; O10-C11-C12-C13 62° | 0.060
4: C1-O2-C3-O4 4°; O2-C3-C5-C6 -41°; O10-C11-C12-C13 61° | 0.111

O=C(N[C@H]1CSC[C@@H]1Cc1ccccn1)c1nnnc2c1CCC2:

1: O1-C2-N3-C4 -3°; C2-N3-C4-C5 164°; C7-C8-C9-C10 -169°; C8-C9-C10-C11 -74°; O1-C2-C16-N17 175° | 0.000
2: O1-C2-N3-C4 -2°; C2-N3-C4-C5 161°; C7-C8-C9-C10 74°; C8-C9-C10-C11 88°; O1-C2-C16-N17 180° | 0.022
3: O1-C2-N3-C4 0°; C2-N3-C4-C5 135°; C7-C8-C9-C10 63°; C8-C9-C10-C11 -117°; O1-C2-C16-N17 -179° | 0.023
4: O1-C2-N3-C4 1°; C2-N3-C4-C5 136°; C7-C8-C9-C10 60°; C8-C9-C10-C11 -122°; O1-C2-C16-N17 177° | 0.025

N[C@H](Oc1ccccc1)c1ccccc1:

1: H16-N1-C2-O3 66°; N1-C2-O3-C4 159°; C2-O3-C4-C5 11°; N1-C2-C10-C11 -69° | 0.000
2: H16-N1-C2-O3 66°; N1-C2-O3-C4 160°; C2-O3-C4-C5 10°; N1-C2-C10-C11 -73° | 0.000
3: H16-N1-C2-O3 62°; N1-C2-O3-C4 72°; C2-O3-C4-C5 -173°; N1-C2-C10-C11 -37° | 0.025
4: H16-N1-C2-O3 -56°; N1-C2-O3-C4 -56°; C2-O3-C4-C5 -21°; N1-C2-C10-C11 157° | 0.074

COC(=O)[C@H]1S[C@H]1C(F)F:

1: C1-O2-C3-O4 0°; O2-C3-C5-S6 134°; S6-C7-C8-F9 157° | 0.000
2: C1-O2-C3-O4 0°; O2-C3-C5-S6 -42°; S6-C7-C8-F9 -90° | 0.053
3: C1-O2-C3-O4 3°; O2-C3-C5-S6 40°; S6-C7-C8-F9 -85° | 0.165
4: C1-O2-C3-O4 -2°; O2-C3-C5-S6 -142°; S6-C7-C8-F9 38° | 0.195

COC(=O)[C@H]1S[C@@H]1C(F)F:

1: C1-O2-C3-O4 1°; O2-C3-C5-S6 118°; S6-C7-C8-F9 83° | 0.000
2: C1-O2-C3-O4 -2°; O2-C3-C5-S6 -58°; S6-C7-C8-F9 83° | 0.023
3: C1-O2-C3-O4 1°; O2-C3-C5-S6 115°; S6-C7-C8-F9 74° | 0.049
4: C1-O2-C3-O4 -3°; O2-C3-C5-S6 -60°; S6-C7-C8-F9 -45° | 0.082
5: C1-O2-C3-O4 176°; O2-C3-C5-S6 100°; S6-C7-C8-F9 -168° | 0.357